Calculated conformers of OCc1cccc(NCC2CC2)c1 (isolated molecules, atoms numbered as in the SMILES, hydrogens last, from a machine-learned potential, ±0.1 kcal/mol)

{"conformer": "1", "shape": "H14-O1-C2-C3 -53°; O1-C2-C3-C4 135°; C6-C7-N8-C9 18°; C7-N8-C9-C10 170°; N8-C9-C10-C11 -151°", "energy_above_the_lowest_kcal_per_mol": 0.00}
{"conformer": "2", "shape": "H14-O1-C2-C3 -53°; O1-C2-C3-C4 -49°; C6-C7-N8-C9 -18°; C7-N8-C9-C10 -174°; N8-C9-C10-C11 82°", "energy_above_the_lowest_kcal_per_mol": 0.12}
{"conformer": "3", "shape": "H14-O1-C2-C3 50°; O1-C2-C3-C4 55°; C6-C7-N8-C9 164°; C7-N8-C9-C10 -173°; N8-C9-C10-C11 82°", "energy_above_the_lowest_kcal_per_mol": 0.26}
{"conformer": "4", "shape": "H14-O1-C2-C3 -52°; O1-C2-C3-C4 119°; C6-C7-N8-C9 -164°; C7-N8-C9-C10 67°; N8-C9-C10-C11 83°", "energy_above_the_lowest_kcal_per_mol": 0.53}
{"conformer": "5", "shape": "H14-O1-C2-C3 -174°; O1-C2-C3-C4 19°; C6-C7-N8-C9 19°; C7-N8-C9-C10 172°; N8-C9-C10-C11 -152°", "energy_above_the_lowest_kcal_per_mol": 1.56}